## Isomers, computed (gas phase, 298.15 K)

### C14H12N8O (±4 kJ/mol)

isomer: relative enthalpy (kJ/mol)
- O=C(Nc1cc2ncnnc2nn1)c1nccc2c1NCCC2: 0
- C#C[C@@]1(N)Cc2nc(/C=N/c3cnc(/C=N\O)nc3)nc(N)c21: 331

### C7H9NOS (±1.9 kJ/mol)

- CCc1nc(C(C)=O)cs1: 0
- CC(C)c1nc(C=O)cs1: 25
- OCCSc1ccccn1: 41
- CS[C@]1(C=O)C[C@@H](C#N)C1: 138
- COc1csc(C2CC2)n1: 139
- COc1nc(C2CC2)cs1: 140
- CSc1cc(C2CC2)on1: 234
- CSc1cc(C2CC2)no1: 243